Calculated positions (Å) and forces (eV/Å, ±0.009), distorted molecules. Atoms in the order of the SMILES, hydrogens last

# COP(OC)OCOC(C)=O

Energy above the relaxed shape: 0.27 eV

atom x y z Fx Fy Fz
C1 0.74 2.37 0.46 -0.02 0.01 0.00
O2 0.32 1.25 1.24 -0.02 0.03 0.02
P3 1.29 -0.05 1.26 -0.05 -0.04 -0.09
O4 0.47 -0.86 2.41 0.01 -0.02 0.04
C5 0.58 -0.36 3.74 0.00 0.01 -0.02
O6 0.79 -0.94 0.01 -0.56 -0.62 0.25
C7 -0.60 -1.28 -0.17 1.37 5.65 -3.00
O8 -0.74 -1.50 -1.58 -0.16 -0.75 0.51
C9 -0.79 -0.42 -2.40 0.04 0.04 0.44
C10 -0.89 -0.85 -3.83 0.03 -0.08 0.01
O11 -0.77 0.71 -2.01 -0.04 0.03 0.01
H12 1.83 2.46 0.47 0.01 0.00 0.00
H13 0.40 2.26 -0.57 0.01 0.00 0.00
H14 0.30 3.26 0.90 0.01 -0.01 0.00
H15 -0.05 0.52 3.86 0.00 0.01 0.01
H16 0.24 -1.15 4.41 0.00 -0.01 0.01
H17 1.61 -0.10 3.98 0.00 -0.01 0.00
H18 -0.86 -2.12 0.31 -0.85 -3.18 1.68
H19 -1.19 -0.36 0.08 0.26 -1.10 0.11
H20 -1.72 -1.54 -3.96 0.01 0.01 0.00
H21 0.02 -1.38 -4.11 -0.02 0.01 0.01
H22 -1.01 0.02 -4.46 0.00 0.01 0.01

# C=C(C)C(=O)CCC(=O)[C@@H]1CO1

Energy above the relaxed shape: 0.36 eV

atom x y z Fx Fy Fz
C1 1.91 -2.33 -1.35 0.00 0.00 0.01
C2 0.63 -1.96 -1.25 -0.01 0.00 -0.02
C3 -0.51 -2.82 -1.71 0.01 -0.01 0.02
C4 0.25 -0.64 -0.67 0.04 -0.01 0.00
O5 -0.93 -0.33 -0.60 -0.01 -0.01 0.00
C6 1.32 0.31 -0.19 -0.10 -0.07 -0.01
C7 0.71 1.55 0.42 -4.30 -3.92 -1.38
C8 -0.01 1.23 1.71 -0.12 -0.05 -0.08
O9 0.32 0.32 2.43 0.03 -0.03 0.05
C10 -1.17 2.10 2.10 0.00 0.00 0.03
C11 -2.27 2.27 1.15 -0.03 0.01 0.02
O12 -1.34 3.32 1.39 0.02 0.01 0.00
H13 2.18 -3.29 -1.77 0.00 0.00 0.00
H14 2.72 -1.69 -1.01 0.00 0.00 0.00
H15 -1.10 -2.30 -2.46 -0.01 0.01 -0.02
H16 -0.14 -3.75 -2.13 0.00 0.00 0.00
H17 -1.18 -3.04 -0.88 0.00 0.00 0.00
H18 1.97 0.57 -1.03 0.01 0.00 -0.01
H19 1.94 -0.21 0.55 0.00 0.00 0.00
H20 1.40 2.19 0.65 4.54 4.16 1.44
H21 0.04 2.05 -0.27 -0.08 -0.09 -0.02
H22 -1.37 2.13 3.16 0.00 0.00 -0.01
H23 -2.20 1.79 0.18 0.00 -0.01 -0.02
H24 -3.26 2.45 1.55 0.01 -0.01 -0.01

# C=C[C@@H](OC/C=C/C(=O)O)[N+](=O)[O-]

Energy above the relaxed shape: 0.27 eV

atom x y z Fx Fy Fz
C1 -0.90 -2.04 3.08 -0.01 0.18 0.47
C2 -0.16 -1.69 2.05 0.84 0.51 -1.33
C3 -0.76 -1.39 0.71 1.38 -0.15 -0.19
O4 -0.10 -0.29 0.12 -0.96 -1.44 0.60
C5 -0.71 0.10 -1.10 0.49 0.67 0.11
C6 -0.04 1.37 -1.54 -1.28 -0.33 -1.00
C7 0.92 2.01 -0.90 0.90 -0.16 0.21
C8 1.52 3.21 -1.49 -1.21 1.39 -2.00
O9 1.11 3.77 -2.52 1.13 -1.07 2.25
O10 2.53 3.70 -0.74 -0.83 -1.81 0.63
N11 -0.50 -2.68 -0.15 -1.08 0.82 0.14
O12 0.51 -2.69 -0.79 0.95 -0.42 -0.53
O13 -1.38 -3.54 -0.14 0.29 0.19 0.21
H14 -1.97 -2.09 3.02 -0.33 -0.02 -0.05
H15 -0.45 -2.20 4.03 0.12 -0.29 0.42
H16 0.95 -1.63 2.06 -0.87 -0.01 0.23
H17 -1.83 -1.32 0.69 -0.48 0.21 0.12
H18 -1.78 0.30 -0.94 0.17 -0.19 -0.16
H19 -0.56 -0.66 -1.88 -0.16 0.11 0.28
H20 -0.46 1.77 -2.48 0.41 0.00 0.44
H21 1.38 1.60 -0.01 -0.12 0.08 0.08
H22 2.79 4.49 -1.14 0.67 1.76 -0.93

# CC[C@@](O)(CS(C)(=O)=O)OC

Energy above the relaxed shape: 4.54 eV

atom x y z Fx Fy Fz
C1 2.08 -1.01 1.23 -2.74 -1.71 -2.35
C2 1.15 -1.70 0.15 2.59 6.87 -3.39
C3 -0.06 -0.57 -0.34 5.61 -5.73 -0.96
O4 -0.61 -1.27 -1.39 1.35 -1.40 0.65
C5 -0.85 -0.52 0.85 -3.27 3.68 -4.04
S6 -2.27 0.57 0.39 -0.14 2.14 12.01
C7 -1.78 2.30 0.41 1.55 -1.26 1.21
O8 -3.25 0.38 1.45 1.34 0.28 -0.35
O9 -2.74 0.35 -0.82 -3.13 -2.51 -11.25
O10 0.53 0.59 -0.80 -2.33 0.97 4.09
C11 1.48 0.50 -1.72 -0.41 3.97 -6.29
H12 2.46 -0.16 0.78 0.74 2.23 -0.21
H13 1.60 -0.93 2.16 -0.64 0.71 1.11
H14 2.82 -1.69 1.33 2.67 -1.86 0.66
H15 1.76 -1.88 -0.85 -1.02 0.41 1.91
H16 0.90 -2.59 0.46 -2.34 -4.30 1.50
H17 -1.32 -0.78 -1.68 -2.66 1.37 -1.24
H18 -1.23 -1.42 1.08 -1.51 -2.92 0.61
H19 -0.51 -0.05 1.63 2.37 2.15 3.86
H20 -2.68 2.90 0.24 0.26 -0.42 -0.18
H21 -1.45 2.40 1.49 0.07 0.54 -1.40
H22 -0.97 2.34 -0.36 -0.76 0.58 1.01
H23 2.47 0.25 -1.45 0.91 -0.84 0.65
H24 1.60 1.78 -2.09 -0.15 -3.82 0.74
H25 1.02 -0.06 -2.65 1.62 0.87 1.65

# O=C(CS)C[C@@H]1CO1

Energy above the relaxed shape: 2.71 eV

atom x y z Fx Fy Fz
O1 -0.30 -2.33 0.43 0.21 -1.91 0.72
C2 -0.06 -1.26 -0.01 -0.66 2.35 -2.33
C3 0.58 -1.09 -1.50 1.25 3.39 3.64
S4 -0.58 -1.02 -2.74 -2.64 -0.60 -1.46
C5 -0.68 0.03 0.65 -6.03 -4.40 -7.38
C6 0.23 0.72 1.31 5.03 5.44 2.75
C7 0.24 2.24 1.22 7.99 -5.10 6.92
O8 1.16 1.46 0.43 -0.67 0.58 0.63
H9 1.21 -1.87 -1.71 1.75 -1.89 0.01
H10 1.18 -0.08 -1.56 -1.17 -1.94 0.23
H11 -1.18 -2.24 -2.46 0.40 0.87 -0.29
H12 -1.56 -0.29 1.17 0.00 -0.34 0.88
H13 -1.21 0.52 -0.31 1.49 -0.26 1.93
H14 0.75 0.11 2.06 -0.03 1.05 0.23
H15 0.64 2.87 2.14 0.00 -1.70 -1.79
H16 -0.42 2.77 0.87 -6.93 4.47 -4.69

# CO[C@@](O)(CO)B(O)O

Energy above the relaxed shape: 0.31 eV

atom x y z Fx Fy Fz
C1 -0.03 1.31 1.70 -0.43 -0.11 -0.35
O2 0.49 1.13 0.39 0.28 -0.17 -0.56
C3 -0.25 0.23 -0.46 -0.84 -0.12 1.03
O4 -1.54 0.77 -0.71 -0.38 -0.72 0.46
C5 0.52 0.21 -1.76 1.86 3.70 2.39
O6 1.89 -0.20 -1.51 -0.32 0.52 0.19
B7 -0.34 -1.24 0.22 0.48 0.97 -0.88
O8 0.69 -2.08 0.16 1.53 -0.16 -0.57
O9 -1.52 -1.58 0.77 -0.36 0.31 0.16
H10 0.00 0.36 2.25 -0.11 0.00 0.03
H11 -1.07 1.68 1.63 0.58 -0.09 0.29
H12 0.63 2.01 2.20 -0.22 0.07 -0.08
H13 -2.20 0.27 -0.17 0.94 0.58 -0.69
H14 0.48 1.26 -2.17 0.18 -0.94 0.28
H15 0.10 -0.41 -2.43 -1.34 -2.43 -2.31
H16 2.24 0.46 -0.89 -0.32 -0.51 -0.47
H17 1.47 -1.73 -0.37 -1.46 -0.27 0.83
H18 -1.51 -2.45 1.14 -0.09 -0.61 0.25